Relaxed molecules: calculated positions (bohr); atoms in no particular order

atom x y z
H1 -5.706 -0.916 -0.238
C2 -2.512 0.606 -2.404
C3 4.488 -0.257 2.137
C4 -1.753 4.869 -4.428
H5 -0.499 0.192 -2.559
H6 -2.079 6.898 -4.287
C7 1.906 -0.064 1.696
C8 0.295 -2.124 2.073
H9 5.719 1.346 1.856
H10 -2.091 4.143 -0.435
H11 0.133 -5.986 3.299
H12 -4.930 3.858 -2.090
C13 -2.908 3.462 -2.204
Cl14 8.692 -2.782 3.543
H15 0.283 4.558 -4.513
H16 -3.589 -3.024 3.001
H17 4.727 -6.358 4.075
C18 3.926 -4.605 3.404
C19 -3.658 -0.812 -0.243
C20 -2.451 -1.989 1.647
C21 5.478 -2.533 2.977
H22 -2.560 4.220 -6.208
H23 1.135 1.731 1.104
H24 -3.391 -0.047 -4.157
C25 1.351 -4.378 2.963

Bonds of each atom but hydrogen, with their lengths:
C2: H5 2.061, C13 2.890, C19 2.827, H24 2.067
C3: C7 2.626, H9 2.041, C21 2.620
C4: H6 2.060, C13 2.874, H15 2.061, H22 2.059
C7: C3 2.626, C8 2.642, H23 2.041
C8: C7 2.642, C20 2.782, C25 2.643
C13: C2 2.890, C4 2.874, H10 2.064, H12 2.064
Cl14: C21 3.273
C18: H17 2.041, C21 2.624, C25 2.622
C19: H1 2.051, C2 2.827, C20 2.533
C20: C8 2.782, H16 2.049, C19 2.533
C21: C3 2.620, Cl14 3.273, C18 2.624
C25: C8 2.643, H11 2.045, C18 2.622

Double bond: C19=C20
Aromatic bonds: C3:C7, C3:C21, C7:C8, C8:C25, C18:C21, C18:C25

SMILES: CCC/C=C\c1ccc(Cl)cc1

Atoms in the order of the SMILES: C4, C13, C2, C19, C20, C8, C25, C18, C21, Cl14, C3, C7

atom x y z
C1 3.100 4.014 -2.316
H2 -4.102 -5.004 0.386
O3 5.104 3.951 -0.488
C4 1.162 2.050 -2.014
H5 -5.550 -2.203 1.540
C6 -0.691 1.187 -3.605
H7 -4.559 -4.579 3.679
C8 0.293 -4.195 2.853
H9 -3.693 -1.735 -2.958
C10 3.403 6.058 -0.470
C11 -2.109 -0.672 -2.259
H12 4.234 7.836 -1.049
H13 2.131 6.127 1.130
H14 2.096 1.024 1.712
N15 -1.673 -2.371 2.208
H16 2.102 -3.247 3.078
C17 -1.058 -0.871 0.113
H18 3.712 4.364 -4.237
H19 -0.190 -5.094 4.639
H20 0.495 -5.657 1.395
N21 0.905 0.809 0.251
H22 -1.009 1.820 -5.511
C23 -4.103 -3.609 1.924

Bonds of each atom but hydrogen, with their lengths:
C1: O3 2.713, C4 2.776, C10 2.771, H18 2.046
O3: C1 2.713, C10 2.708
C4: C1 2.776, C6 2.590, N21 2.595
C6: C4 2.590, C11 2.698, H22 2.033
C8: N15 2.758, H16 2.055, H19 2.057, H20 2.075
C10: C1 2.771, O3 2.708, H12 2.046, H13 2.045
C11: C6 2.698, H9 2.032, C17 2.602
N15: C8 2.758, C17 2.649, C23 2.742
C17: C11 2.602, N15 2.649, N21 2.587
N21: C4 2.595, H14 1.897, C17 2.587
C23: H2 2.076, H5 2.054, H7 2.056, N15 2.742

Aromatic bonds: C4:C6, C4:N21, C6:C11, C11:C17, C17:N21

SMILES: CN(C)c1ccc([C@H]2CO2)[nH]1

Atoms in the order of the SMILES: C23, N15, C8, C17, C11, C6, C4, C1, C10, O3, N21